Geometry and vibrations (computed, gas phase, Å, at the energy minimum)

O=CC/C(F)=N/O, C3H4FNO2:

11
C3H4FNO2
C -0.8937 1.2121 1.1019
C 0.0516 -0.5453 -0.3758
H 1.7578 -0.9326 -2.7572
O 0.8926 -1.0325 -2.3539
F -1.0931 -1.0591 -0.8217
H 1.0053 0.2796 1.2930
N 1.0976 -0.4901 -1.0882
O -1.6784 1.3914 1.9954
C -0.0055 -0.0128 1.0080
H -0.7605 1.9570 0.2981
H -0.3738 -0.7676 1.7003

Vibrational wavenumbers, cm⁻¹: 55, 58, 163, 275, 339, 383, 411, 455, 628, 696, 796, 907, 987, 1049, 1068, 1205, 1274, 1341, 1418, 1427, 1456, 1751, 1793, 2944, 3072, 3136, 3842
Zero-point energy: 47.1 kcal/mol
Entropy at 298.15 K (vibrations below 60 cm^-1 counted as 60): 359.4 J/(mol K)
Rotational constants (GHz): 7.665, 1.351, 1.244

C[C@@H]1[C@@H](C#N)NC[C@@H]1C(F)(F)F, C7H9F3N2:

21
C7H9F3N2
C 0.9151 -2.2224 -0.8901
H 2.2794 -0.0812 0.7660
H 1.0403 -1.8220 1.7071
F 1.3478 2.8392 -0.1712
H 1.2592 0.5653 -1.1632
H -2.3366 1.0170 -0.3588
F -0.4424 2.5262 -1.3325
H -0.8879 -2.3232 0.1786
C 1.2195 0.1035 0.9494
N 0.4712 -1.1251 1.2489
N 1.7523 -2.6714 -1.5510
C -0.6328 -0.2998 -0.6231
H 1.1305 0.7999 1.7806
H -1.8620 0.1486 1.1039
F -0.5139 2.4272 0.8192
H -2.6986 -0.6979 -0.2022
C 0.2259 2.1098 -0.2491
C 0.5554 0.6438 -0.3350
C -0.0951 -1.5995 -0.0036
H -0.7660 -0.4095 -1.6979
C -1.9612 0.0715 0.0240

Vibrational wavenumbers, cm⁻¹: 34, 78, 101, 140, 176, 236, 255, 258, 308, 318, 374, 414, 486, 530, 553, 586, 670, 699, 727, 786, 839, 904, 926, 970, 971, 1029, 1046, 1078, 1100, 1152, 1168, 1178, 1209, 1244, 1250, 1304, 1313, 1319, 1342, 1373, 1395, 1422, 1432, 1455, 1511, 1514, 1535, 2275, 3043, 3054, 3083, 3094, 3098, 3109, 3131, 3152, 3564
Zero-point energy: 101.9 kcal/mol
Entropy at 298.15 K (vibrations below 60 cm^-1 counted as 60): 434.3 J/(mol K)
Rotational constants (GHz): 1.603, 0.650, 0.611

O=C(Oc1nccnn1)[C@@H]1CN[C@@](Cl)(OC(F)(F)F)[C@@H](B(O)O)C1, C10H11BClF3N4O5:

35
C10H11BClF3N4O5
O 0.1070 -4.3055 0.8527
Cl 0.5192 -1.4629 2.9034
C -0.5039 -1.2824 1.4455
O -0.1425 2.2766 -1.2858
H 2.0158 -4.5055 -0.5566
N 1.1970 3.7427 -2.4318
H -0.6540 -4.0172 1.3600
N 2.3680 4.3238 0.0063
C -0.9148 0.0453 -1.1057
N -0.9537 0.0754 1.3993
B 0.7358 -3.2822 0.2181
O 1.4112 0.6547 -1.4438
H 1.2006 -1.1595 0.2335
F -2.5322 -1.1169 3.3207
O -1.6537 -2.1416 1.5112
N 1.3940 3.4216 -0.0748
O 1.8188 -3.5660 -0.5548
H -0.1774 0.7026 1.5682
H -2.6160 -0.1571 0.1792
C 0.2651 0.9627 -1.2985
H -1.9231 1.4591 0.2082
C 0.8802 3.1865 -1.2717
C 2.7585 4.9251 -1.1108
H -1.3670 -2.0411 -1.1527
C -0.4764 -1.4159 -1.0655
F -2.0374 -3.2022 3.4125
C -1.6801 0.4010 0.1763
H -1.5806 0.2192 -1.9551
H 2.4807 5.1327 -3.2496
C 0.2861 -1.7565 0.2317
H 3.5530 5.6489 -1.0095
F -3.6670 -2.5426 2.1821
C 2.1683 4.6384 -2.3399
C -2.4515 -2.2209 2.6085
H 0.1719 -1.6402 -1.9109

Vibrational wavenumbers, cm⁻¹: 8, 12, 19, 30, 37, 50, 57, 85, 97, 107, 121, 138, 195, 216, 230, 258, 270, 287, 328, 337, 371, 395, 399, 408, 471, 476, 497, 513, 517, 550, 561, 569, 587, 609, 636, 637, 644, 658, 674, 688, 723, 775, 783, 813, 862, 868, 870, 898, 912, 936, 963, 972, 985, 1006, 1031, 1036, 1039, 1059, 1073, 1105, 1111, 1131, 1143, 1155, 1175, 1181, 1215, 1222, 1232, 1249, 1284, 1288, 1310, 1323, 1358, 1369, 1382, 1392, 1405, 1411, 1449, 1453, 1485, 1486, 1499, 1571, 1599, 1825, 3046, 3055, 3072, 3074, 3113, 3141, 3192, 3218, 3541, 3850, 3864
Zero-point energy: 152.0 kcal/mol
Entropy at 298.15 K (vibrations below 60 cm^-1 counted as 60): 650.2 J/(mol K)
Rotational constants (GHz): 0.424, 0.119, 0.110

O=C(Oc1nccnn1)[C@@H]1CN[C@@](Cl)(OC(F)(F)F)[C@H](B(O)O)C1, C10H11BClF3N4O5:

35
C10H11BClF3N4O5
C -0.2036 0.6205 -0.2501
C -2.8742 -3.6548 1.0791
N 2.4184 5.6160 0.1151
H -0.6650 0.7742 1.8577
O -0.6268 -3.8851 -2.2694
H 0.5358 -0.4650 1.4565
C -1.1063 -1.4933 -1.2449
O -2.4938 -2.8100 0.0942
H -1.7159 -1.3007 2.0106
C -1.3369 -2.0021 0.1653
H -1.1079 1.1805 -0.5006
F -2.3298 -4.8569 0.9431
C 0.9374 1.5992 -0.2157
F -2.5727 -3.2151 2.3040
C 0.0390 -0.4747 -1.2777
Cl 0.1120 -3.0961 0.6571
H 0.9921 -0.9622 -1.0671
C 3.4051 5.4191 0.9793
H 0.1098 -0.0510 -2.2777
H -0.4305 -4.1429 -1.3650
C 1.6262 3.5876 0.7386
H 4.2778 4.1024 2.4652
H -2.0320 -0.9527 -1.4721
N 1.4951 4.6641 -0.0154
H -1.0367 -2.7567 -4.3257
F -4.1852 -3.7913 0.9991
N 2.5642 3.3137 1.6370
C 3.4804 4.2609 1.7518
N -1.4973 -0.9540 1.0884
O 1.9808 1.5125 -0.7918
B -0.9558 -2.5771 -2.4020
H 4.1382 6.2082 1.0520
O 0.6276 2.6595 0.6003
O -1.1696 -2.0848 -3.6535
C -0.3998 0.0078 1.1342

Vibrational wavenumbers, cm⁻¹: 13, 22, 29, 34, 46, 53, 64, 81, 99, 124, 133, 156, 192, 198, 213, 238, 251, 285, 310, 336, 348, 375, 393, 412, 450, 472, 485, 491, 522, 529, 554, 561, 568, 606, 626, 630, 652, 670, 687, 699, 716, 762, 767, 816, 837, 856, 871, 900, 909, 930, 976, 990, 1006, 1031, 1036, 1060, 1071, 1073, 1093, 1111, 1112, 1147, 1158, 1171, 1180, 1203, 1226, 1232, 1239, 1277, 1284, 1294, 1318, 1327, 1348, 1360, 1392, 1400, 1413, 1424, 1446, 1447, 1498, 1515, 1521, 1572, 1600, 1830, 3000, 3026, 3055, 3066, 3120, 3125, 3191, 3218, 3581, 3820, 3856
Zero-point energy: 152.1 kcal/mol
Entropy at 298.15 K (vibrations below 60 cm^-1 counted as 60): 652.8 J/(mol K)
Rotational constants (GHz): 0.488, 0.095, 0.087

O=C(Oc1nccnn1)[C@@H]1CN[C@](Cl)(OC(F)(F)F)[C@@H](B(O)O)C1, C10H11BClF3N4O5:

35
C10H11BClF3N4O5
H 1.7000 -0.4046 -3.0585
B 0.9625 1.6889 -2.9094
F -2.2067 -2.5273 -3.0247
C -0.2322 0.7523 3.4914
H 2.2931 0.5527 -0.7928
H 1.5042 -1.0092 -0.7051
N 0.0473 1.8693 4.1370
O 2.1088 2.2928 -3.3264
N -1.3674 0.0233 -1.8376
C 0.6068 0.4853 1.3549
F -0.6481 -4.0067 -2.8782
O -0.1273 2.4817 -2.7962
O -0.0999 -1.9487 -2.4942
C -1.0819 -0.0534 -0.3966
N -0.3880 -0.4725 3.9793
F -1.4218 -3.0760 -1.1093
H 2.8517 1.6955 -3.4024
C 0.0976 0.5932 6.0285
O 1.6413 0.0913 1.8052
H -1.0451 -1.0856 -0.0413
H 0.1476 1.6973 -0.2944
Cl -0.8884 -0.3126 -4.3848
C 0.9688 0.1481 -2.4656
C 1.3522 0.0360 -0.9773
H -1.8918 0.4546 0.1197
N 0.2119 1.7843 5.4572
C -0.2092 -0.5476 5.2873
H -2.2861 -0.3345 -2.0612
O -0.4363 0.8992 2.1435
C 0.2535 0.6259 -0.1015
C -1.0852 -2.8612 -2.3873
H 0.2476 0.5615 7.0971
C -0.3688 -0.5379 -2.6844
H -0.3157 -1.5183 5.7522
H -0.8949 1.9633 -2.5239

Vibrational wavenumbers, cm⁻¹: 13, 21, 23, 36, 58, 64, 70, 87, 98, 120, 135, 179, 193, 211, 221, 243, 253, 276, 303, 355, 367, 389, 392, 411, 463, 471, 482, 503, 508, 524, 534, 553, 621, 627, 649, 656, 679, 683, 724, 745, 760, 776, 794, 802, 842, 861, 871, 905, 917, 947, 957, 994, 999, 1007, 1014, 1017, 1031, 1074, 1087, 1112, 1114, 1120, 1152, 1174, 1181, 1197, 1200, 1219, 1246, 1277, 1288, 1304, 1313, 1319, 1339, 1354, 1385, 1398, 1406, 1421, 1445, 1473, 1495, 1500, 1524, 1573, 1600, 1830, 3043, 3055, 3060, 3068, 3109, 3133, 3191, 3218, 3554, 3730, 3903
Zero-point energy: 152.4 kcal/mol
Entropy at 298.15 K (vibrations below 60 cm^-1 counted as 60): 646.8 J/(mol K)
Rotational constants (GHz): 0.370, 0.120, 0.099

O=C(Oc1nccnn1)[C@@H]1CN[C@](Cl)(OC(F)(F)F)[C@H](B(O)O)C1, C10H11BClF3N4O5:

35
C10H11BClF3N4O5
O -3.0124 -0.0258 0.9961
C -0.8675 -1.1220 1.5416
H 0.7835 1.3004 3.1613
O 1.2532 0.2164 -1.7668
H 1.0901 -2.0318 1.5156
B -0.2651 0.3250 1.8681
C 1.4140 -0.4746 -0.5944
H -1.1695 -1.5672 2.4869
C 3.4764 3.4155 -2.2947
H 1.1014 -2.4913 -0.9806
H 4.0401 4.3246 -2.4398
C -2.0807 -1.0317 0.6303
H -1.2215 -2.5423 -1.4491
O 0.3889 0.4318 3.0540
C 2.0707 1.3040 -1.9273
H 5.1141 2.0317 -2.6187
H -0.8400 1.2152 0.2396
C 4.0645 2.1547 -2.3884
F -3.2553 -0.7430 3.1093
H -0.5730 -1.1523 -2.3342
N 1.4511 2.4675 -1.8398
N 3.3446 1.0599 -2.2077
F -4.9564 -0.7499 1.8009
H -2.5153 -0.4575 -1.2342
Cl -2.9575 -2.6571 0.6051
N 2.1837 3.5630 -2.0368
O -0.3579 1.4041 1.0532
C -3.8206 -0.1229 2.0794
F -4.1207 1.1122 2.4465
O 2.2033 -0.1535 0.2432
C 0.5089 -1.6867 -0.5351
C -0.7728 -1.5501 -1.3444
N -1.6905 -0.6299 -0.6735
C 0.1848 -2.0577 0.9126
H -0.1966 -3.0790 0.9217

Vibrational wavenumbers, cm⁻¹: 16, 32, 38, 41, 46, 63, 69, 91, 115, 130, 144, 157, 167, 225, 246, 258, 277, 293, 329, 353, 364, 394, 402, 440, 464, 470, 478, 489, 512, 530, 562, 587, 598, 626, 636, 659, 676, 690, 702, 704, 724, 769, 789, 810, 859, 873, 873, 892, 910, 934, 944, 979, 998, 1006, 1030, 1035, 1056, 1072, 1083, 1109, 1112, 1136, 1141, 1178, 1181, 1196, 1216, 1238, 1254, 1266, 1278, 1300, 1313, 1321, 1340, 1372, 1384, 1396, 1402, 1414, 1445, 1461, 1492, 1498, 1515, 1572, 1600, 1826, 3026, 3042, 3064, 3115, 3123, 3142, 3190, 3217, 3538, 3764, 3851
Zero-point energy: 152.6 kcal/mol
Entropy at 298.15 K (vibrations below 60 cm^-1 counted as 60): 640.5 J/(mol K)
Rotational constants (GHz): 0.473, 0.128, 0.119